**Tautomers, calculated (gas phase, 298.15 K, from a machine-learned potential, ±2 kJ/mol)**

tautomer A	tautomer B	ΔH (A to B) (kJ/mol)	ΔG (A to B) (kJ/mol)
O=C1CCC([N+](=O)[O-])CC1C1CC1	O=[N+]([O-])C1CCC(O)=C(C2CC2)C1	26	25
O=C1CCC([N+](=O)[O-])CC1C1CC1	[O-][N+](O)=C1CC=C(O)C(C2CC2)C1	83	82
O=C1CCC([N+](=O)[O-])CC1C1CC1	O=[N+]([O-])C1CC=C(O)C(C2CC2)C1	37	37
O=C1CCC([N+](=O)[O-])CC1C1CC1	O=C1CCC(=[N+]([O-])O)CC1C1CC1	50	48
O=C1CCC([N+](=O)[O-])CC1Cc1ccccc1	[O-][N+](O)=C1CC=C(O)C(Cc2ccccc2)C1	78	80
O=C1CCC([N+](=O)[O-])CC1Cc1ccccc1	[O-][N+](O)=C1CCC(O)=C(Cc2ccccc2)C1	81	81
O=C1CCC([N+](=O)[O-])CC1Cc1ccccc1	O=[N+]([O-])C1CC=C(O)C(Cc2ccccc2)C1	36	39
O=C1CCC([N+](=O)[O-])CC1Cc1ccccc1	O=C1CCC(=[N+]([O-])O)CC1Cc1ccccc1	47	48
O=C1CCC([N+](=O)[O-])CC1F	O=C1CCC(=[N+]([O-])O)CC1F	49	48
O=C1CCC([N+](=O)[O-])CC1F	[O-][N+](O)=C1CCC(O)=C(F)C1	73	72
O=C1CCC([N+](=O)[O-])CC1F	[O-][N+](O)=C1CC=C(O)C(F)C1	74	74
O=C1CCC([N+](=O)[O-])CC1F	O=[N+]([O-])C1CCC(O)=C(F)C1	26	26
O=C1CCC([N+](=O)[O-])CC1O	[O-][NH+](O)C1=CC(O)C(O)=CC1	173	170
O=C1CCC([N+](=O)[O-])CC1O	O=C1CC=C([NH+]([O-])O)CC1O	132	129
O=C1CCC([N+](=O)[O-])CC1O	O=[N+]([O-])C1C=C(O)C(O)CC1	40	40
O=C1CCC([N+](=O)[O-])CC1O	O=C1CC([N+](=O)[O-])CCC1O	-2	-2